Computed positions (Å), relaxed positions (Å), forces (eV/Å, ±0.009) and work on the way back, half of force times distance (eV), distorted molecules. Atoms in the order of the SMILES, hydrogens last

C=C[C@H](CF)C[C@@H](C=C)NC(C)=O

atom x y z x0 y0 z0 Fx Fy Fz work
C1 -1.803 -1.152 -2.693 -1.810 -1.167 -2.712 -1.361 -1.680 -1.226 0.029
C2 -1.446 -0.677 -1.521 -1.429 -0.684 -1.528 0.517 -0.243 0.312 0.004
C3 -0.589 0.516 -1.333 -0.597 0.550 -1.311 -0.411 1.263 1.354 0.038
C4 -0.534 1.392 -2.560 -0.547 1.430 -2.541 -1.433 1.188 1.298 0.044
F5 0.069 2.628 -2.243 0.088 2.629 -2.227 -0.099 -0.673 -0.216 -0.003
C6 0.801 0.198 -0.842 0.824 0.197 -0.859 2.190 -0.589 -1.554 0.039
C7 0.923 -0.456 0.518 0.901 -0.464 0.518 -1.709 -0.855 0.256 0.022
C8 2.319 -0.851 0.842 2.313 -0.858 0.840 0.382 0.574 0.149 -0.003
C9 2.704 -2.100 1.085 2.703 -2.112 1.056 -0.345 -0.520 -0.385 0.009
N10 0.385 0.434 1.572 0.396 0.422 1.559 0.714 -0.820 -1.028 0.016
C11 -0.821 0.253 2.135 -0.823 0.261 2.133 0.461 1.073 0.572 0.003
C12 -1.157 1.189 3.239 -1.142 1.208 3.263 1.468 0.818 0.797 0.028
O13 -1.609 -0.577 1.785 -1.615 -0.593 1.767 -1.146 -1.542 -0.799 0.023
H14 -1.530 -0.700 -3.630 -1.553 -0.691 -3.649 0.052 0.184 -0.147 0.002
H15 -2.452 -2.068 -2.798 -2.403 -2.068 -2.773 0.847 1.087 0.287 0.024
H16 -1.709 -1.220 -0.638 -1.726 -1.200 -0.623 -0.244 -0.044 0.470 0.005
H17 -1.066 1.115 -0.511 -1.072 1.138 -0.519 0.225 -0.221 -0.688 0.000
H18 -1.578 1.621 -2.850 -1.549 1.672 -2.892 0.665 -0.104 -0.198 0.011
H19 0.011 0.933 -3.336 0.021 0.969 -3.349 0.683 -0.326 -1.062 0.004
H20 1.297 -0.493 -1.620 1.271 -0.480 -1.591 -0.659 0.752 1.114 0.030
H21 1.454 1.098 -0.849 1.428 1.108 -0.843 -0.577 -0.230 -0.007 0.006
H22 0.249 -1.361 0.495 0.264 -1.347 0.545 0.748 0.815 0.371 0.021
H23 3.035 -0.016 0.883 3.041 -0.052 0.876 -0.163 -0.449 -0.021 0.008
H24 3.741 -2.353 1.260 3.734 -2.349 1.272 -0.092 0.003 0.124 0.001
H25 1.972 -2.920 1.009 1.998 -2.931 1.020 0.487 0.437 0.156 0.005
H26 1.007 1.108 1.953 1.007 1.132 1.923 0.256 0.416 0.256 0.001
H27 -0.388 1.956 3.429 -0.386 1.976 3.405 -0.239 -0.175 -0.314 0.002
H28 -2.079 1.673 3.060 -2.102 1.677 3.064 -0.967 0.375 -0.271 0.011
H29 -1.224 0.652 4.164 -1.237 0.628 4.179 -0.250 -0.512 0.401 0.011

Sum of the work: 0.390 eV. Energy above the relaxed shape: 0.392 eV

C/C=C(\O)COC(F)(F)F

atom x y z x0 y0 z0 Fx Fy Fz work
C1 -2.574 -1.080 1.270 -2.592 -0.979 1.305 -0.669 4.463 1.472 0.257
C2 -1.357 -1.034 0.468 -1.357 -1.034 0.468 0.719 -0.854 -0.670 0.000
C3 -0.618 0.028 0.145 -0.618 0.028 0.145 -0.158 0.088 0.134 0.000
O4 -0.957 1.288 0.553 -0.957 1.288 0.553 0.030 0.018 -0.004 0.000
C5 0.564 -0.051 -0.758 0.564 -0.051 -0.758 -0.021 -0.017 0.009 0.000
O6 1.643 0.646 -0.088 1.643 0.646 -0.088 -0.008 -0.003 -0.021 0.000
C7 2.718 0.885 -0.851 2.718 0.885 -0.851 0.031 0.006 0.049 0.000
F8 3.230 -0.233 -1.372 3.230 -0.233 -1.372 -0.007 0.006 -0.008 0.000
F9 2.447 1.699 -1.877 2.447 1.699 -1.877 -0.002 -0.005 -0.001 0.000
F10 3.640 1.459 -0.100 3.640 1.459 -0.100 -0.025 -0.007 -0.024 0.000
H11 -3.463 -1.310 0.740 -3.463 -1.310 0.740 -0.644 -0.610 -0.605 0.000
H12 -2.499 -1.638 2.169 -2.499 -1.638 2.169 0.154 -0.887 0.571 0.000
H13 -2.775 0.032 1.659 -2.775 0.032 1.659 0.350 -2.216 -0.740 0.000
H14 -1.036 -1.990 0.078 -1.036 -1.990 0.078 0.273 0.046 -0.168 0.000
H15 -0.157 1.823 0.570 -0.157 1.823 0.570 -0.022 -0.017 -0.007 0.000
H16 0.850 -1.083 -0.938 0.850 -1.083 -0.938 0.001 -0.004 -0.002 0.000
H17 0.363 0.458 -1.702 0.363 0.458 -1.702 -0.002 -0.007 0.013 0.000

Sum of the work: 0.257 eV. Energy above the relaxed shape: 0.280 eV